A distorted molecule: computed positions (bohr) and forces (hartree/bohr, ±0.00018); atoms in the order of the SMILES, hydrogens last

COc1ccc([C@@H]2O[C@@H]2Cc2ccccc2)cc1

Energy above the relaxed shape: 0.0108 hartree

atom x y z Fx Fy Fz
C1 1.405 6.727 6.857 0.0000 0.0006 -0.0004
O2 3.071 5.183 5.450 0.0002 0.0001 0.0002
C3 2.277 4.439 3.125 0.0001 -0.0002 -0.0004
C4 -0.049 5.064 2.072 0.0001 -0.0002 -0.0001
C5 -0.667 4.184 -0.336 -0.0005 0.0000 -0.0001
C6 0.998 2.690 -1.702 0.0005 0.0001 0.0001
C7 0.355 1.680 -4.239 0.0005 0.0005 0.0001
O8 -2.023 2.393 -5.303 -0.0002 -0.0001 0.0001
C9 -1.640 -0.206 -4.669 -0.0004 -0.0003 -0.0001
C10 -3.225 -1.291 -2.571 -0.0004 -0.0002 -0.0006
C11 -2.125 -3.753 -1.664 0.0015 -0.0058 0.0008
C12 -2.777 -6.027 -2.826 0.0034 -0.0331 -0.0024
C13 -1.740 -8.433 -2.118 0.0358 0.1176 0.0616
C14 0.053 -8.309 -0.086 -0.0178 -0.0166 -0.0229
C15 0.715 -6.050 1.085 -0.0039 -0.0015 -0.0047
C16 -0.365 -3.788 0.298 0.0004 0.0006 0.0004
C17 3.346 2.109 -0.634 -0.0004 -0.0001 0.0000
C18 3.981 2.958 1.753 -0.0003 0.0000 0.0000
H19 0.995 8.484 5.855 0.0001 -0.0004 0.0004
H20 2.373 7.151 8.613 0.0001 -0.0001 0.0001
H21 -0.361 5.744 7.265 -0.0002 -0.0001 0.0000
H22 -1.387 6.223 3.083 -0.0001 0.0001 0.0000
H23 -2.466 4.678 -1.168 0.0002 0.0000 0.0001
H24 1.901 1.703 -5.588 0.0000 0.0000 0.0000
H25 -1.419 -1.429 -6.303 0.0000 0.0000 0.0000
H26 -3.327 0.063 -1.024 0.0000 -0.0003 0.0000
H27 -5.141 -1.581 -3.278 0.0001 0.0000 -0.0001
H28 -4.150 -6.024 -4.340 -0.0016 0.0031 -0.0012
H29 -2.230 -10.040 -2.959 -0.0193 -0.0633 -0.0330
H30 0.887 -10.069 0.530 0.0022 0.0005 0.0025
H31 2.067 -6.049 2.617 -0.0002 -0.0008 -0.0004
H32 0.159 -2.033 1.212 -0.0001 -0.0001 -0.0002
H33 4.677 0.963 -1.682 0.0001 -0.0001 0.0000
H34 5.786 2.507 2.595 0.0001 0.0001 0.0001